**Conformers (calculated, isolated molecules, atoms numbered as in the SMILES, hydrogens last, machine-learned potential, ±0.1 kcal/mol)**

CC(C)(C)c1c[nH]c2cc(CO)ccc12:

conformer	shape	energy above the lowest (kcal/mol)
1	C1-C2-C5-C6 -120°; C9-C10-C11-O12 118°; C10-C11-O12-H30 -48°	0.00
2	C1-C2-C5-C6 -119°; C9-C10-C11-O12 60°; C10-C11-O12-H30 49°	0.14
3	C1-C2-C5-C6 0°; C9-C10-C11-O12 -5°; C10-C11-O12-H30 177°	0.88
4	C1-C2-C5-C6 0°; C9-C10-C11-O12 126°; C10-C11-O12-H30 171°	1.51

CC(C)(C)c1c[nH]c2cc(Cl)ccc12:

conformer	shape	energy above the lowest (kcal/mol)
1	C1-C2-C5-C6 0°	0.00
2	C1-C2-C5-C6 -180°	2.86

CC(C)(C)c1ccc2c(C(N)=O)c[nH]c2c1:

conformer	shape	energy above the lowest (kcal/mol)
1	C1-C2-C5-C6 179°; C8-C9-C10-N11 -15°; C9-C10-N11-H28 -169°	0.00
2	C1-C2-C5-C6 -179°; C8-C9-C10-N11 168°; C9-C10-N11-H28 -27°	0.50

CC(C)(C)c1ccc2c(N)c[nH]c2c1:

conformer	shape	energy above the lowest (kcal/mol)
1	C1-C2-C5-C6 180°; C8-C9-N10-H26 47°	0.00
2	C1-C2-C5-C6 -122°; C8-C9-N10-H26 46°	0.61

CC(C)(C)c1ccc2cc[nH]c2c1:

conformer	shape	energy above the lowest (kcal/mol)
1	C1-C2-C5-C6 -180°	0.00
2	C1-C2-C5-C6 0°	0.62

CC(C)c1c[nH]c2cc(C(=O)O)ccc12:

conformer	shape	energy above the lowest (kcal/mol)
1	C1-C2-C4-C5 -118°; C8-C9-C10-O11 0°; C9-C10-O12-H26 -180°	0.00
2	C1-C2-C4-C5 -118°; C8-C9-C10-O11 180°; C9-C10-O12-H26 180°	0.12
3	C1-C2-C4-C5 -62°; C8-C9-C10-O11 0°; C9-C10-O12-H26 180°	0.63
4	C1-C2-C4-C5 -116°; C8-C9-C10-O11 18°; C9-C10-O12-H26 7°	5.49